Isomers, computed (isolated molecules, 298.15 K, ±0.2 kcal/mol)

**C12H20O2S**

isomer,enthalpy above the lowest of these (kcal/mol)
CCO[C@@H]1CCCC[C@@H]2C[C@@H](O)[C@@]23S[C@@H]13,0.0
CCO[C@@H]1CCCC[C@@H]2C[C@@H](O)[C@@]23S[C@H]13,5.6
CCO[C@@H]1CCCC[C@@H]2C[C@@H](O)[C@]23S[C@H]13,5.6

**C14H13N**

isomer,enthalpy above the lowest of these (kcal/mol)
C#C[C@@H]1CC[C@H](c2ccc(C#N)cc2)C1,0.0
C#C[C@@H]1CC[C@@H](c2ccc(C#N)cc2)C1,0.5

**C5H7ClO3**

isomer,enthalpy above the lowest of these (kcal/mol)
O=C(Cl)/C=C/[C@@H](O)CO,0.0
O=C(Cl)/C=C\[C@@H](O)CO,1.2